**Geometry of C#CC[C@H](O)[C@H](O)Oc1ccccc1, C11H12O3 (calculated, gas phase, Å, at the energy minimum)**

Rotational constants (GHz): 1.127, 0.412, 0.373

26
C11H12O3
H 1.925 0.283 1.256
O -0.482 -0.550 0.309
H 0.871 -2.741 0.728
H -2.294 0.989 1.159
H -1.310 -2.025 -3.106
H 2.228 2.293 2.638
H 0.763 -2.620 -1.898
H 1.255 -0.439 -0.789
H 1.270 1.129 -4.262
H -1.671 -0.785 -1.905
C -0.208 0.533 1.105
C -0.863 -1.307 -2.419
C -1.312 1.288 1.496
C -0.037 -2.081 -1.394
H -1.994 2.989 2.594
O -0.821 -3.065 -0.741
C -1.134 2.406 2.296
H -1.498 -2.599 -0.239
C 0.603 -1.187 -0.341
C 0.142 2.781 2.709
H 0.280 3.653 3.330
C 1.071 0.888 1.519
O 1.373 -1.940 0.538
C -0.050 -0.346 -3.159
C 1.234 2.019 2.316
C 0.659 0.435 -3.741